Computed bond strengths (isolated molecules, 298.15 K, ±2 kJ/mol)

O=[N+]([O-])NC1CCCC(Cl)C1:

| bond | radicals formed | bond dissociation enthalpy (kJ/mol) |
| --- | --- | --- |
| N-N | O=[N+][O-] + [NH]C1CCCC(Cl)C1 | 212 |
| C-Cl | O=[N+]([O-])NC1C[CH]CCC1 + [Cl] | 355 |
| C-N | [NH][N+](=O)[O-] + ClC1C[CH]CCC1 | 380 |
| C-H | O=[N+]([O-])N[C]1CCCC(Cl)C1 + [H] | 401 |
| C-H | O=[N+]([O-])NC1CCC[C](Cl)C1 + [H] | 404 |
| C-H | O=[N+]([O-])NC1CC[CH]C(Cl)C1 + [H] | 411 |
| C-H | O=[N+]([O-])NC1[CH]C(Cl)CCC1 + [H] | 414 |
| C-H | O=[N+]([O-])NC1C[CH]CC(Cl)C1 + [H] | 416 |
| N-H | O=[N+]([O-])[N]C1CCCC(Cl)C1 + [H] | 419 |
| C-H | O=[N+]([O-])NC1[CH]CCC(Cl)C1 + [H] | 419 |

CC(=O)C1=NNCC1:

| bond | radicals formed | bond dissociation enthalpy (kJ/mol) |
| --- | --- | --- |
| C-H | CC(=O)C1=NNC[CH]1 + [H] | 350 |
| N-H | CC(=O)C1=N[N]CC1 + [H] | 364 |
| C-C | [CH3] + O=[C]C1=NNCC1 | 366 |
| C-H | CC(=O)C1=NN[CH]C1 + [H] | 367 |
| C-H | [CH2]C(=O)C1=NNCC1 + [H] | 402 |
| C-C | C[C]=O + [C]1=NNCC1 | 420 |

N#Cc1cccc2ccc(CN)cc12:

| bond | radicals formed | bond dissociation enthalpy (kJ/mol) |
| --- | --- | --- |
| C-N | [CH2]c1ccc2cccc(C#N)c2c1 + [NH2] | 304 |
| C-H | N#Cc1cccc2ccc([CH]N)cc12 + [H] | 325 |
| C-C | N#Cc1cccc2cc[c]cc12 + [CH2]N | 404 |
| N-H | N#Cc1cccc2ccc(C[NH])cc12 + [H] | 420 |
| C-H | N#Cc1cccc2[c]cc(CN)cc12 + [H] | 474 |
| C-H | N#Cc1cccc2c[c]c(CN)cc12 + [H] | 474 |
| C-H | N#Cc1cc[c]c2ccc(CN)cc12 + [H] | 474 |
| C-H | N#Cc1c[c]cc2ccc(CN)cc12 + [H] | 475 |
| C-H | N#Cc1cccc2ccc(CN)[c]c12 + [H] | 478 |
| C-H | N#Cc1[c]ccc2ccc(CN)cc12 + [H] | 479 |
| C-C | [C]#N + NCc1ccc2ccc[c]c2c1 | 565 |

C#Cc1nc(-c2ccccc2)cs1:

| bond | radicals formed | bond dissociation enthalpy (kJ/mol) |
| --- | --- | --- |
| C-H | C#Cc1nc(-c2[c]cccc2)cs1 + [H] | 468 |
| C-H | C#Cc1nc(-c2c[c]ccc2)cs1 + [H] | 471 |
| C-H | C#Cc1nc(-c2cc[c]cc2)cs1 + [H] | 473 |
| C-H | C#Cc1nc(-c2ccccc2)[c]s1 + [H] | 492 |
| C-C | C#Cc1n[c]cs1 + [c]1ccccc1 | 508 |
| C-H | [C]#Cc1nc(-c2ccccc2)cs1 + [H] | 543 |
| C-C | [C]#C + [c]1nc(-c2ccccc2)cs1 | 572 |

FC(F)(F)OC=CC1CC1c1ccncc1:

| bond | radicals formed | bond dissociation enthalpy (kJ/mol) |
| --- | --- | --- |
| C-O | F[C](F)F + [O]C=CC1CC1c1ccncc1 | 316 |
| C-H | FC(F)(F)OC=C[C]1CC1c1ccncc1 + [H] | 395 |
| C-H | FC(F)(F)OC=CC1C[C]1c1ccncc1 + [H] | 410 |
| C-H | FC(F)(F)OC=CC1CC1c1c[c]ncc1 + [H] | 449 |
| C-H | FC(F)(F)OC=CC1[CH]C1c1ccncc1 + [H] | 455 |
| C-H | FC(F)(F)OC=[C]C1CC1c1ccncc1 + [H] | 458 |
| C-O | [O]C(F)(F)F + [CH]=CC1CC1c1ccncc1 | 462 |
| C-H | FC(F)(F)O[C]=CC1CC1c1ccncc1 + [H] | 470 |
| C-C | FC(F)(F)OC=CC1[CH]C1 + [c]1ccncc1 | 471 |
| C-C | [CH]=COC(F)(F)F + [CH]1CC1c1ccncc1 | 475 |
| C-H | FC(F)(F)OC=CC1CC1c1[c]cncc1 + [H] | 475 |
| C-F | [F] + F[C](F)OC=CC1CC1c1ccncc1 | 535 |

C#CCC=CC(C=O)CCl:

| bond | radicals formed | bond dissociation enthalpy (kJ/mol) |
| --- | --- | --- |
| C-C | C#CCC=C[CH]C=O + [CH2]Cl | 284 |
| C-C | C#CCC=C[CH]CCl + [CH]=O | 287 |
| C-H | C#CCC=C[C](C=O)CCl + [H] | 322 |
| C-H | C#C[CH]C=CC(C=O)CCl + [H] | 330 |
| C-Cl | C#CCC=CC([CH2])C=O + [Cl] | 354 |
| C-H | C#CCC=CC([C]=O)CCl + [H] | 378 |
| C-C | C#C[CH2] + [CH]=CC(C=O)CCl | 379 |
| C-C | [CH]=CCC#C + O=C[CH]CCl | 389 |
| C-H | C#CCC=CC([CH]Cl)C=O + [H] | 410 |
| C-H | C#CC[C]=CC(C=O)CCl + [H] | 460 |
| C-C | [C]#C + [CH2]C=CC(C=O)CCl | 461 |
| C-H | C#CCC=[C]C(C=O)CCl + [H] | 461 |
| C-H | [C]#CCC=CC(C=O)CCl + [H] | 559 |

O=C(O)c1cccc(C(=O)NCC2CC2)c1:

| bond | radicals formed | bond dissociation enthalpy (kJ/mol) |
| --- | --- | --- |
| C-H | O=C(O)c1cccc(C(=O)N[CH]C2CC2)c1 + [H] | 384 |
| C-C | [CH2]NC(=O)c1cccc(C(=O)O)c1 + [CH]1CC1 | 386 |
| C-N | [NH]C(=O)c1cccc(C(=O)O)c1 + [CH2]C1CC1 | 388 |
| C-N | O=[C]c1cccc(C(=O)O)c1 + [NH]CC1CC1 | 407 |
| C-C | O=C(O)c1c[c]ccc1 + O=[C]NCC1CC1 | 424 |
| N-H | O=C(O)c1cccc(C(=O)[N]CC2CC2)c1 + [H] | 446 |
| C-H | O=C(O)c1cccc(C(=O)NC[C]2CC2)c1 + [H] | 446 |
| C-C | O=[C]O + O=C(NCC1CC1)c1c[c]ccc1 | 448 |
| C-H | O=C(O)c1cccc(C(=O)NCC2[CH]C2)c1 + [H] | 456 |
| O-H | [O]C(=O)c1cccc(C(=O)NCC2CC2)c1 + [H] | 459 |
| C-O | O=[C]c1cccc(C(=O)NCC2CC2)c1 + [OH] | 459 |
| C-H | O=C(NCC1CC1)c1[c]ccc(C(=O)O)c1 + [H] | 467 |
| C-H | O=C(O)c1[c]c(C(=O)NCC2CC2)ccc1 + [H] | 468 |
| C-H | O=C(O)c1c[c]cc(C(=O)NCC2CC2)c1 + [H] | 473 |
| C-H | O=C(O)c1[c]ccc(C(=O)NCC2CC2)c1 + [H] | 477 |

CP(C)c1cc(NCCO)co1:

| bond | radicals formed | bond dissociation enthalpy (kJ/mol) |
| --- | --- | --- |
| C-P | [CH3] + C[P]c1cc(NCCO)co1 | 290 |
| C-N | CP(C)c1cc([NH])co1 + [CH2]CO | 301 |
| C-C | [CH2]Nc1coc(P(C)C)c1 + [CH2]O | 335 |
| N-H | CP(C)c1cc([N]CCO)co1 + [H] | 354 |
| C-H | CP(C)c1cc(N[CH]CO)co1 + [H] | 380 |
| C-H | CP(C)c1cc(NC[CH]O)co1 + [H] | 394 |
| C-P | C[P]C + OCCNc1c[c]oc1 | 395 |
| C-O | [CH2]CNc1coc(P(C)C)c1 + [OH] | 399 |
| C-H | [CH2]P(C)c1cc(NCCO)co1 + [H] | 413 |
| C-N | CP(C)c1c[c]co1 + [NH]CCO | 434 |
| O-H | CP(C)c1cc(NCC[O])co1 + [H] | 441 |
| C-H | CP(C)c1cc(NCCO)[c]o1 + [H] | 490 |
| C-H | CP(C)c1[c]c(NCCO)co1 + [H] | 502 |